Conformers of O=C(O)c1ccc(CO)cc1 (computed, gas phase, atoms numbered as in the SMILES, hydrogens last, machine-learned potential, ±0.1 kcal/mol):

conformer: shape, energy above the lowest (kcal/mol)
- 1: O1-C2-O3-H12 0°; O1-C2-C4-C5 1°; C6-C7-C8-O9 -146°; C7-C8-O9-H17 61°, 0.00
- 2: O1-C2-O3-H12 0°; O1-C2-C4-C5 -180°; C6-C7-C8-O9 -1°; C7-C8-O9-H17 178°, 0.52
- 3: O1-C2-O3-H12 173°; O1-C2-C4-C5 161°; C6-C7-C8-O9 33°; C7-C8-O9-H17 64°, 6.04
- 4: O1-C2-O3-H12 -173°; O1-C2-C4-C5 18°; C6-C7-C8-O9 179°; C7-C8-O9-H17 179°, 6.30
- 5: O1-C2-O3-H12 173°; O1-C2-C4-C5 161°; C6-C7-C8-O9 -164°; C7-C8-O9-H17 -175°, 6.70